Calculated conformers (isolated molecules, atoms numbered as in the SMILES, hydrogens last, machine-learned potential, ±0.4 kJ/mol)

O=C(Nc1cnnnc1)n1nnc(/C=N\c2nnno2)n1:

conformer,shape,relative energy (kJ/mol)
1,O1-C2-N3-C4 0°; C2-N3-C4-C5 0°; O1-C2-N10-N11 3°; N12-C13-C14-N15 175°; C14-N15-C16-N17 -91°,0.00
2,O1-C2-N3-C4 1°; C2-N3-C4-C5 180°; O1-C2-N10-N11 -179°; N12-C13-C14-N15 -9°; C14-N15-C16-N17 -87°,5.80
3,O1-C2-N3-C4 0°; C2-N3-C4-C5 1°; O1-C2-N10-N11 179°; N12-C13-C14-N15 172°; C14-N15-C16-N17 -86°,7.10
4,O1-C2-N3-C4 1°; C2-N3-C4-C5 0°; O1-C2-N10-N11 1°; N12-C13-C14-N15 14°; C14-N15-C16-N17 80°,10.72

O=C(Nc1cnnnc1C(F)F)c1ccncc1:

conformer,shape,relative energy (kJ/mol)
1,O1-C2-N3-C4 -3°; C2-N3-C4-C5 -4°; N8-C9-C10-F11 122°; O1-C2-C13-C14 -21°,0.00
2,O1-C2-N3-C4 -158°; C2-N3-C4-C5 23°; N8-C9-C10-F11 129°; O1-C2-C13-C14 40°,22.53
3,O1-C2-N3-C4 -1°; C2-N3-C4-C5 -136°; N8-C9-C10-F11 -143°; O1-C2-C13-C14 -155°,24.07